# Interaction energies (computed, isolated molecules, molecules kept rigid in the shapes that they have in contact, zero with the same shapes far apart, ±0.4 kJ/mol)

## methylphosphine, CP and hydrazine, NN, P···N

| distance (Å) | interaction energy (kJ/mol) |
| --- | --- |
| 2.94 | -9 |
| 3.14 | -14 |
| 3.34 | -15 |
| 3.54 | -14 |
| 3.74 | -12 |
| 4.04 | -10 |
| 4.34 | -7 |
| 4.84 | -4 |
| 5.34 | -3 |
| 6.34 | -1 |
| 7.34 | 0 |
| 9.34 | 0 |

## O=CCP and ethylene oxide, C1CO1, C···O

| distance (Å) | interaction energy (kJ/mol) |
| --- | --- |
| 2.34 | -12 |
| 2.54 | -23 |
| 2.74 | -26 |
| 2.94 | -24 |
| 3.14 | -21 |
| 3.44 | -17 |
| 3.74 | -13 |
| 4.24 | -8 |
| 4.74 | -5 |
| 5.74 | -2 |
| 6.74 | -1 |
| 8.74 | -1 |

## CN(C=O)CO and methyl formate, COC=O, O···C

| distance (Å) | interaction energy (kJ/mol) |
| --- | --- |
| 2.74 | -11 |
| 2.94 | -22 |
| 3.14 | -24 |
| 3.34 | -23 |
| 3.54 | -20 |
| 3.84 | -16 |
| 4.14 | -12 |
| 4.64 | -8 |
| 5.14 | -5 |
| 6.14 | -3 |
| 7.14 | -2 |
| 9.14 | -1 |